## Acidities, calculated (gas phase, 298.15 K, from a machine-learned potential, ±0.5 kcal/mol)

### CC(=O)CSCNC(C)=O

ion formed	atom	deprotonation enthalpy (kcal/mol)
CC(=O)[CH-]SCNC(C)=O	C	340.4
CC(=O)CSC[N-]C(C)=O	N	346.5
[CH2-]C(=O)CSCNC(C)=O	C	348.3
[CH2-]C(=O)NCSCC(C)=O	C	363.3

### O=CC1CCCC(C2CC2)C1

ion formed	atom	deprotonation enthalpy (kcal/mol)
O=C[C-]1CCCC(C2CC2)C1	C	362.6